## Computed deprotonation enthalpies (isolated molecules, 298.15 K, ±0.02 eV)

### CC(=O)c1ccnc(N(C)C)n1

ion formed: atom, deprotonation enthalpy (eV)
- [CH2-]C(=O)c1ccnc(N(C)C)n1: C, 15.551

### COCc1ccc(N)s1

- COCc1ccc([NH-])s1: N, 15.452

### OCCC1=CC1C(F)(F)F

- [O-]CCC1=CC1C(F)(F)F: O, 15.919

### C=CCC[SiH2]c1ccc(N)cc1

- C=CCC[SiH2]c1ccc([NH-])cc1: N, 15.550

### 2-cyanomethylfuran (N#CCc1ccco1)

- N#C[CH-]c1ccco1: C, 15.193

### C#Cc1cccnc1S(C)=O

- [C-]#Cc1cccnc1S(C)=O: C, 15.443
- C#Cc1cccnc1S([CH2-])=O: C, 16.049

### C#CCCCCC(F)(F)F

- [C-]#CCCCCC(F)(F)F: C, 16.241

### CC(=O)c1c(C=O)cccc1N(C)C

- [CH2-]C(=O)c1c(C=O)cccc1N(C)C: C, 15.345

### CC(CCC(N)=O)ON=O

- CC(CCC([NH-])=O)ON=O: N, 15.422
- CC(C[CH-]C(N)=O)ON=O: C, 15.878